# Enthalpies of homolysis, calculated (isolated molecules, 298.15 K, some bonds left out, machine-learned potential, ±2 kJ/mol)

## O=NOCCC(=O)O

{"bond": "O-H", "radicals_formed": "[O]C(=O)CCON=O + [H]", "enthalpy_of_homolysis_kj_per_mol": 463}
{"bond": "C-O", "radicals_formed": "O=[C]CCON=O + [OH]", "enthalpy_of_homolysis_kj_per_mol": 461}
{"bond": "C-H", "radicals_formed": "O=NOC[CH]C(=O)O + [H]", "enthalpy_of_homolysis_kj_per_mol": 402}
{"bond": "C-C", "radicals_formed": "[CH2]CON=O + O=[C]O", "enthalpy_of_homolysis_kj_per_mol": 390}
{"bond": "C-C", "radicals_formed": "[CH2]ON=O + [CH2]C(=O)O", "enthalpy_of_homolysis_kj_per_mol": 351}
{"bond": "C-O", "radicals_formed": "[O]N=O + [CH2]CC(=O)O", "enthalpy_of_homolysis_kj_per_mol": 249}
{"bond": "N-O", "radicals_formed": "[N]=O + [O]CCC(=O)O", "enthalpy_of_homolysis_kj_per_mol": 174}

## CSC1CCC(C#N)CC1

{"bond": "C-C", "radicals_formed": "CSC1CC[CH]CC1 + [C]#N", "enthalpy_of_homolysis_kj_per_mol": 503}
{"bond": "C-H", "radicals_formed": "CSC1C[CH]C(C#N)CC1 + [H]", "enthalpy_of_homolysis_kj_per_mol": 419}
{"bond": "C-H", "radicals_formed": "CSC1[CH]CC(C#N)CC1 + [H]", "enthalpy_of_homolysis_kj_per_mol": 414}
{"bond": "C-H", "radicals_formed": "[CH2]SC1CCC(C#N)CC1 + [H]", "enthalpy_of_homolysis_kj_per_mol": 391}
{"bond": "C-H", "radicals_formed": "CS[C]1CCC(C#N)CC1 + [H]", "enthalpy_of_homolysis_kj_per_mol": 387}
{"bond": "C-H", "radicals_formed": "CSC1CC[C](C#N)CC1 + [H]", "enthalpy_of_homolysis_kj_per_mol": 380}
{"bond": "C-S", "radicals_formed": "[CH3] + N#CC1CCC([S])CC1", "enthalpy_of_homolysis_kj_per_mol": 309}
{"bond": "C-S", "radicals_formed": "C[S] + N#CC1CC[CH]CC1", "enthalpy_of_homolysis_kj_per_mol": 303}

## CC(CN)c1nnco1

{"bond": "C-H", "radicals_formed": "CC(CN)c1nn[c]o1 + [H]", "enthalpy_of_homolysis_kj_per_mol": 505}
{"bond": "C-C", "radicals_formed": "C[CH]CN + [c]1nnco1", "enthalpy_of_homolysis_kj_per_mol": 487}
{"bond": "C-H", "radicals_formed": "[CH2]C(CN)c1nnco1 + [H]", "enthalpy_of_homolysis_kj_per_mol": 430}
{"bond": "N-H", "radicals_formed": "CC(C[NH])c1nnco1 + [H]", "enthalpy_of_homolysis_kj_per_mol": 421}
{"bond": "C-H", "radicals_formed": "CC([CH]N)c1nnco1 + [H]", "enthalpy_of_homolysis_kj_per_mol": 388}
{"bond": "C-H", "radicals_formed": "C[C](CN)c1nnco1 + [H]", "enthalpy_of_homolysis_kj_per_mol": 370}
{"bond": "C-N", "radicals_formed": "[CH2]C(C)c1nnco1 + [NH2]", "enthalpy_of_homolysis_kj_per_mol": 370}
{"bond": "C-C", "radicals_formed": "[CH3] + NC[CH]c1nnco1", "enthalpy_of_homolysis_kj_per_mol": 341}
{"bond": "C-C", "radicals_formed": "C[CH]c1nnco1 + [CH2]N", "enthalpy_of_homolysis_kj_per_mol": 304}

## ClCCCBr

{"bond": "C-H", "radicals_formed": "ClCC[CH]Br + [H]", "enthalpy_of_homolysis_kj_per_mol": 416}
{"bond": "C-H", "radicals_formed": "Cl[CH]CCBr + [H]", "enthalpy_of_homolysis_kj_per_mol": 411}
{"bond": "C-H", "radicals_formed": "ClC[CH]CBr + [H]", "enthalpy_of_homolysis_kj_per_mol": 408}
{"bond": "C-C", "radicals_formed": "[CH2]CCl + [CH2]Br", "enthalpy_of_homolysis_kj_per_mol": 376}
{"bond": "C-C", "radicals_formed": "[CH2]Cl + [CH2]CBr", "enthalpy_of_homolysis_kj_per_mol": 364}
{"bond": "C-Cl", "radicals_formed": "[Cl] + [CH2]CCBr", "enthalpy_of_homolysis_kj_per_mol": 357}
{"bond": "C-Br", "radicals_formed": "[CH2]CCCl + [Br]", "enthalpy_of_homolysis_kj_per_mol": 300}

## CSC1(F)CNC2(C(=O)O)CCNC2(OC(F)(F)F)C1

{"bond": "C-F", "radicals_formed": "CSC1(F)CNC2(C(=O)O)CCNC2(O[C](F)F)C1 + [F]", "enthalpy_of_homolysis_kj_per_mol": 532}
{"bond": "O-H", "radicals_formed": "CSC1(F)CNC2(C([O])=O)CCNC2(OC(F)(F)F)C1 + [H]", "enthalpy_of_homolysis_kj_per_mol": 462}
{"bond": "C-O", "radicals_formed": "CSC1(F)CNC2([C]=O)CCNC2(OC(F)(F)F)C1 + [OH]", "enthalpy_of_homolysis_kj_per_mol": 457}
{"bond": "C-F", "radicals_formed": "CS[C]1CNC2(C(=O)O)CCNC2(OC(F)(F)F)C1 + [F]", "enthalpy_of_homolysis_kj_per_mol": 456}
{"bond": "C-H", "radicals_formed": "CSC1(F)[CH]C2(OC(F)(F)F)NCCC2(C(=O)O)NC1 + [H]", "enthalpy_of_homolysis_kj_per_mol": 423}
{"bond": "N-H", "radicals_formed": "CSC1(F)CNC2(C(=O)O)CC[N]C2(OC(F)(F)F)C1 + [H]", "enthalpy_of_homolysis_kj_per_mol": 419}
{"bond": "C-H", "radicals_formed": "CSC1(F)CNC2(C(=O)O)[CH]CNC2(OC(F)(F)F)C1 + [H]", "enthalpy_of_homolysis_kj_per_mol": 418}
{"bond": "N-H", "radicals_formed": "CSC1(F)C[N]C2(C(=O)O)CCNC2(OC(F)(F)F)C1 + [H]", "enthalpy_of_homolysis_kj_per_mol": 415}
{"bond": "C-H", "radicals_formed": "[CH2]SC1(F)CNC2(C(=O)O)CCNC2(OC(F)(F)F)C1 + [H]", "enthalpy_of_homolysis_kj_per_mol": 400}
{"bond": "C-O", "radicals_formed": "CSC1(F)CNC2(C(=O)O)CCN[C]2C1 + [O]C(F)(F)F", "enthalpy_of_homolysis_kj_per_mol": 395}
{"bond": "C-H", "radicals_formed": "CSC1(F)[CH]NC2(C(=O)O)CCNC2(OC(F)(F)F)C1 + [H]", "enthalpy_of_homolysis_kj_per_mol": 394}
{"bond": "C-H", "radicals_formed": "CSC1(F)CNC2(C(=O)O)C[CH]NC2(OC(F)(F)F)C1 + [H]", "enthalpy_of_homolysis_kj_per_mol": 382}
{"bond": "C-C", "radicals_formed": "CSC1(F)CN[C]2CCNC2(OC(F)(F)F)C1 + O=[C]O", "enthalpy_of_homolysis_kj_per_mol": 366}
{"bond": "C-S", "radicals_formed": "[CH3] + O=C(O)C12CCNC1(OC(F)(F)F)CC(F)([S])CN2", "enthalpy_of_homolysis_kj_per_mol": 310}
{"bond": "C-S", "radicals_formed": "C[S] + O=C(O)C12CCNC1(OC(F)(F)F)C[C](F)CN2", "enthalpy_of_homolysis_kj_per_mol": 310}

## CC(C)CC(=O)OCC#N

{"bond": "C-C", "radicals_formed": "[CH2]OC(=O)CC(C)C + [C]#N", "enthalpy_of_homolysis_kj_per_mol": 478}
{"bond": "C-H", "radicals_formed": "[CH2]C(C)CC(=O)OCC#N + [H]", "enthalpy_of_homolysis_kj_per_mol": 426}
{"bond": "C-O", "radicals_formed": "CC(C)C[C]=O + N#CC[O]", "enthalpy_of_homolysis_kj_per_mol": 420}
{"bond": "C-H", "radicals_formed": "C[C](C)CC(=O)OCC#N + [H]", "enthalpy_of_homolysis_kj_per_mol": 405}
{"bond": "C-C", "radicals_formed": "[CH2]C(C)C + N#CCO[C]=O", "enthalpy_of_homolysis_kj_per_mol": 403}
{"bond": "C-H", "radicals_formed": "CC(C)[CH]C(=O)OCC#N + [H]", "enthalpy_of_homolysis_kj_per_mol": 394}
{"bond": "C-H", "radicals_formed": "CC(C)CC(=O)O[CH]C#N + [H]", "enthalpy_of_homolysis_kj_per_mol": 377}
{"bond": "C-C", "radicals_formed": "[CH3] + C[CH]CC(=O)OCC#N", "enthalpy_of_homolysis_kj_per_mol": 373}
{"bond": "C-C", "radicals_formed": "C[CH]C + [CH2]C(=O)OCC#N", "enthalpy_of_homolysis_kj_per_mol": 355}
{"bond": "C-O", "radicals_formed": "CC(C)CC([O])=O + [CH2]C#N", "enthalpy_of_homolysis_kj_per_mol": 320}